Conformers of CC(C)(C)c1ccccc1/N=C/[C@@H]1CCNO1 (computed, isolated molecules, atoms numbered as in the SMILES, hydrogens last, ±0.1 kcal/mol):

conformer,shape,relative energy (kcal/mol)
1,C1-C2-C5-C6 -1°; C9-C10-N11-C12 48°; N11-C12-C13-C14 -23°,0.00
2,C1-C2-C5-C6 -1°; C9-C10-N11-C12 50°; N11-C12-C13-C14 -108°,0.06
3,C1-C2-C5-C6 2°; C9-C10-N11-C12 -48°; N11-C12-C13-C14 -22°,0.13
4,C1-C2-C5-C6 -118°; C9-C10-N11-C12 -49°; N11-C12-C13-C14 -113°,0.22